# Conformers, computed (gas phase, atoms numbered as in the SMILES, hydrogens last, from a machine-learned potential, ±0.1 kcal/mol)

## C=CCC(OC)(OC)C(C)=O

| conformer | shape | ΔE (kcal/mol) |
| --- | --- | --- |
| 1 | C1-C2-C3-C4 124°; C2-C3-C4-O5 -166°; C3-C4-O5-C6 -60°; C3-C4-O7-C8 -180°; C3-C4-C9-C10 -76° | 0.00 |
| 2 | C1-C2-C3-C4 127°; C2-C3-C4-O5 -178°; C3-C4-O5-C6 179°; C3-C4-O7-C8 58°; C3-C4-C9-C10 -58° | 1.16 |
| 3 | C1-C2-C3-C4 -133°; C2-C3-C4-O5 -48°; C3-C4-O5-C6 -176°; C3-C4-O7-C8 -64°; C3-C4-C9-C10 -93° | 1.49 |
| 4 | C1-C2-C3-C4 7°; C2-C3-C4-O5 -59°; C3-C4-O5-C6 -52°; C3-C4-O7-C8 180°; C3-C4-C9-C10 53° | 1.50 |
| 5 | C1-C2-C3-C4 19°; C2-C3-C4-O5 -72°; C3-C4-O5-C6 -176°; C3-C4-O7-C8 61°; C3-C4-C9-C10 60° | 2.24 |

## CC/C=C/C(C)(C)C

| conformer | shape | ΔE (kcal/mol) |
| --- | --- | --- |
| 1 | C1-C2-C3-C4 118°; C3-C4-C5-C6 121° | 0.00 |
| 2 | C1-C2-C3-C4 0°; C3-C4-C5-C6 0° | 0.22 |

## CC/C=C\C(C)(C)C

| conformer | shape | ΔE (kcal/mol) |
| --- | --- | --- |
| 1 | C1-C2-C3-C4 111°; C3-C4-C5-C6 -57° | 0.00 |
| 2 | C1-C2-C3-C4 -105°; C3-C4-C5-C6 1° | 0.74 |
| 3 | C1-C2-C3-C4 -120°; C3-C4-C5-C6 -125° | 0.85 |
| 4 | C1-C2-C3-C4 -179°; C3-C4-C5-C6 121° | 1.24 |